Distorted molecules, calculated positions (Å), displacements from the relaxed shape (Å), forces (eV/Å, ±0.009) and work on the way back, half of force times distance (eV). Atoms in the order of the SMILES, hydrogens last

# CC(=O)NC[C@@H](CC=O)C(C)C

29
positions, displacements, forces, work
C -0.712 2.068 3.251 0.000 0.000 0.000 0.003 -0.002 -0.005 0.000
C -1.042 1.048 2.189 0.000 0.000 0.000 0.008 -0.009 0.002 0.000
O -2.100 1.068 1.583 0.000 0.000 0.000 0.000 0.000 0.006 0.000
N -0.076 0.124 1.947 0.000 0.000 0.000 -0.002 0.002 0.011 0.000
C -0.215 -0.909 0.942 0.000 0.000 0.000 0.013 0.034 -0.014 0.000
C 0.553 -0.602 -0.346 0.000 0.000 0.000 -0.024 -0.069 -0.063 0.000
C 0.560 -1.847 -1.226 0.000 0.000 0.000 -0.351 0.167 -0.294 0.000
C 1.484 -2.934 -0.752 0.000 0.000 0.000 -5.912 -0.727 -7.835 0.000
O 2.153 -2.859 0.132 -0.059 -0.007 -0.076 6.491 0.751 8.580 0.520
C 0.016 0.643 -1.068 0.000 0.000 0.000 -0.014 0.017 0.013 0.000
C -1.367 0.438 -1.678 0.000 0.000 0.000 0.011 0.026 0.006 0.000
C 0.998 1.140 -2.123 0.000 0.000 0.000 0.016 -0.001 -0.007 0.000
H -0.578 3.035 2.769 0.000 0.000 0.000 0.003 0.010 -0.005 0.000
H -1.558 2.150 3.927 0.000 0.000 0.000 -0.006 -0.005 0.012 0.000
H 0.186 1.826 3.816 0.000 0.000 0.000 -0.007 0.000 -0.005 0.000
H 0.775 0.169 2.476 0.000 0.000 0.000 -0.002 0.004 0.007 0.000
H -1.279 -1.007 0.736 0.000 0.000 0.000 -0.003 -0.009 0.004 0.000
H 0.144 -1.847 1.364 0.000 0.000 0.000 -0.004 -0.008 0.007 0.000
H 1.590 -0.401 -0.061 0.000 0.000 0.000 0.024 0.022 0.017 0.000
H 0.862 -1.617 -2.252 0.000 0.000 0.000 -0.016 0.014 -0.011 0.000
H -0.440 -2.284 -1.314 0.000 0.000 0.000 -0.006 0.020 -0.012 0.000
H 1.474 -3.857 -1.360 0.000 0.000 0.000 -0.219 -0.210 -0.415 0.000
H -0.073 1.425 -0.309 0.000 0.000 0.000 0.000 -0.001 -0.010 0.000
H -1.714 1.368 -2.131 0.000 0.000 0.000 0.003 -0.009 0.006 0.000
H -2.100 0.152 -0.927 0.000 0.000 0.000 0.000 -0.006 -0.001 0.000
H -1.345 -0.319 -2.464 0.000 0.000 0.000 0.001 -0.007 -0.006 0.000
H 0.652 2.079 -2.555 0.000 0.000 0.000 -0.001 -0.003 0.000 0.000
H 1.105 0.429 -2.944 0.000 0.000 0.000 -0.008 0.002 0.009 0.000
H 1.988 1.310 -1.697 0.000 0.000 0.000 0.004 -0.001 0.005 0.000

Sum of the work: 0.520 eV. Energy above the relaxed shape: 0.468 eV

# COCCBc1ccccc1

24
positions, displacements, forces, work
C -0.446 1.235 3.730 0.032 -0.001 0.030 -1.710 0.121 0.611 0.018
O -0.198 1.029 2.379 -0.076 0.003 0.025 3.085 -0.381 -0.853 0.128
C 1.277 0.899 2.235 0.003 0.050 0.035 -2.435 -5.741 -3.361 0.206
C 1.640 0.627 0.700 0.113 0.024 -0.027 -3.238 -2.770 3.166 0.259
B 0.776 -0.642 0.228 0.092 -0.025 0.009 -0.742 1.388 -0.234 0.053
C -0.062 -0.644 -1.079 -0.012 0.046 0.061 -0.040 -1.485 -1.185 0.070
C -0.721 -1.838 -1.495 -0.042 0.047 0.031 1.449 0.374 3.225 -0.028
C -1.346 -2.002 -2.654 -0.010 -0.004 0.090 -0.521 2.051 -2.597 0.118
C -1.431 -0.985 -3.556 -0.050 -0.079 0.050 1.291 3.996 -0.426 0.201
C -0.808 0.301 -3.187 -0.038 0.008 0.060 -1.241 -2.441 -2.580 0.064
C -0.076 0.366 -2.069 0.037 -0.030 -0.041 0.448 1.083 3.002 0.069
H -0.122 0.319 4.348 0.050 -0.073 0.023 -0.470 1.568 -0.578 0.076
H -0.004 2.212 4.040 0.015 0.064 -0.052 0.038 -0.882 0.313 0.036
H -1.568 1.397 3.738 -0.008 0.063 -0.001 1.209 -0.464 0.619 0.020
H 1.774 1.676 2.551 -0.028 -0.059 -0.021 2.120 4.536 1.921 0.184
H 1.664 -0.006 2.775 0.062 0.007 -0.020 -0.707 0.663 -0.014 0.019
H 2.609 0.292 0.581 0.025 -0.050 -0.014 2.464 -0.139 0.027 -0.034
H 1.406 1.469 0.197 0.047 -0.055 0.031 -0.316 2.678 -1.976 0.112
H 0.650 -1.594 0.911 0.001 -0.002 -0.005 0.318 -0.348 0.283 0.000
H -0.770 -2.704 -0.872 -0.126 0.028 -0.018 0.395 -0.205 0.816 0.035
H -1.767 -2.846 -3.009 0.043 0.082 0.015 -1.220 -3.170 -0.271 0.158
H -1.863 -1.043 -4.560 0.032 -0.056 -0.006 -0.069 -0.285 0.573 -0.005
H -0.763 1.130 -3.875 0.047 -0.010 0.042 -0.355 -0.014 -0.169 0.012
H 0.353 1.323 -1.776 -0.005 -0.008 -0.016 0.247 -0.133 -0.310 -0.002

Sum of the work: 1.768 eV. Energy above the relaxed shape: 1.737 eV

# C=CCO/C=C\CN

19
positions, displacements, forces, work
C -0.805 2.761 -1.965 0.000 -0.007 0.018 0.735 0.834 -0.414 0.007
C -1.223 1.572 -1.596 0.058 -0.007 0.023 -2.729 -0.538 0.723 0.069
C -0.526 0.266 -1.861 0.024 -0.028 -0.017 -0.056 2.865 1.751 0.056
O -0.409 -0.459 -0.696 -0.036 -0.021 -0.061 0.946 -0.946 2.341 0.078
C 0.464 0.066 0.199 -0.053 -0.057 -0.034 2.682 1.663 2.593 0.163
C 0.796 -0.375 1.481 0.040 0.021 0.043 -4.574 -2.663 -3.798 0.201
C 0.098 -1.705 2.075 -0.013 -0.069 0.094 0.668 3.846 -3.005 0.278
N 1.035 -2.704 2.267 0.001 0.045 0.040 3.303 -2.391 0.227 0.048
H -1.338 3.679 -1.804 0.027 0.003 0.013 -0.369 0.006 0.238 0.003
H 0.132 2.902 -2.466 -0.026 0.042 0.000 0.477 -0.127 -0.261 0.009
H -2.255 1.563 -1.075 -0.012 0.065 0.052 1.813 -0.452 -0.780 0.046
H -1.038 -0.381 -2.421 0.084 -0.012 0.069 -2.402 -1.967 -2.698 0.182
H 0.385 0.452 -2.344 -0.034 -0.032 -0.029 1.675 0.269 -0.494 0.026
H 1.041 1.023 -0.100 0.021 0.009 0.023 -1.173 -1.607 -0.054 0.020
H 1.496 0.119 2.030 0.002 0.010 -0.018 1.825 1.393 1.290 0.003
H -0.395 -1.401 2.935 -0.007 0.012 0.011 -0.837 0.169 1.907 -0.014
H -0.674 -1.950 1.334 -0.019 0.029 0.046 0.288 -0.391 0.248 0.003
H 1.528 -2.910 1.370 -0.011 0.047 -0.005 -0.740 0.178 1.007 -0.006
H 1.834 -2.446 2.908 0.101 0.024 0.003 -1.533 -0.142 -0.821 0.080

Sum of the work: 1.251 eV. Energy above the relaxed shape: 1.246 eV

# COCC/C(=N/O)C1CC1

23
positions, displacements, forces, work
C 2.608 -1.036 -0.960 0.000 0.001 -0.002 -0.043 1.341 0.528 0.000
O 1.521 -0.170 -0.663 -0.003 0.008 0.035 -0.126 -0.262 -0.985 0.018
C 1.626 0.452 0.577 -0.007 0.027 0.003 0.572 -0.864 0.537 0.013
C 0.449 1.315 0.835 0.027 0.016 0.007 -1.806 -0.079 -0.346 0.026
C -0.863 0.505 0.991 0.004 -0.029 0.009 0.444 1.193 -2.385 0.027
N -1.131 0.198 2.175 -0.008 0.009 -0.015 -0.052 -0.487 1.899 0.016
O -2.327 -0.519 2.315 -0.003 0.021 0.034 -0.187 0.172 -1.734 0.027
C -1.802 0.250 -0.170 -0.008 -0.001 -0.032 0.899 -0.167 1.968 0.035
C -1.496 -0.869 -1.130 0.045 0.010 -0.021 -3.871 -2.113 -0.331 0.094
C -1.459 0.509 -1.573 -0.007 -0.034 -0.001 0.334 1.187 -0.754 0.021
H 3.551 -0.467 -0.959 -0.005 0.024 -0.017 -0.163 -0.233 -0.025 0.002
H 2.428 -1.449 -1.923 -0.029 0.012 0.024 -0.115 -0.259 -0.769 0.009
H 2.655 -1.822 -0.237 -0.002 0.023 -0.015 0.161 -0.608 0.564 0.011
H 1.684 -0.325 1.356 -0.018 0.020 0.005 0.062 0.195 0.060 -0.002
H 2.528 1.043 0.625 -0.017 0.011 0.008 0.537 0.281 0.011 0.003
H 0.604 1.848 1.765 0.007 0.010 0.007 0.038 0.119 0.106 -0.001
H 0.296 2.037 0.016 -0.033 0.007 -0.009 0.213 -0.183 0.331 0.006
H -2.364 -0.693 3.230 0.026 -0.005 0.004 0.048 -0.179 1.467 -0.004
H -2.820 0.362 0.149 0.011 -0.005 0.006 -0.312 -0.115 -0.138 0.002
H -0.628 -1.441 -1.017 -0.020 -0.030 -0.005 1.160 -0.417 0.129 0.006
H -2.437 -1.490 -1.403 -0.040 -0.018 -0.008 1.825 1.038 0.402 0.047
H -2.235 0.920 -2.183 0.008 -0.013 0.012 -0.245 -0.019 -0.351 0.003
H -0.482 0.869 -1.771 -0.021 -0.040 0.018 0.626 0.461 -0.188 0.017

Sum of the work: 0.378 eV. Energy above the relaxed shape: 0.384 eV